## Calculated conformers (isolated molecules, atoms numbered as in the SMILES, hydrogens last, from a machine-learned potential, ±0.4 kJ/mol)

### CC(=O)Nc1cnc(-c2ccccc2)nc1

| conformer | shape | relative energy (kJ/mol) |
| --- | --- | --- |
| 1 | C1-C2-N4-C5 -178°; C2-N4-C5-C6 178°; N7-C8-C9-C10 -180° | 0.00 |
| 2 | C1-C2-N4-C5 2°; C2-N4-C5-C6 -52°; N7-C8-C9-C10 5° | 11.43 |

### Cc1ncccc1NO

| conformer | shape | relative energy (kJ/mol) |
| --- | --- | --- |
| 1 | C6-C7-N8-O9 -21°; C7-N8-O9-H17 123° | 0.00 |
| 2 | C6-C7-N8-O9 -116°; C7-N8-O9-H17 -124° | 6.84 |
| 3 | C6-C7-N8-O9 118°; C7-N8-O9-H17 -50° | 17.62 |

17
Cc1ncccc1NO conformer 1, 0.00 kJ/mol
C 1.887 0.975 0.686
C 0.943 0.060 -0.031
N 1.465 -0.815 -0.888
C 0.640 -1.645 -1.536
C -0.733 -1.637 -1.358
C -1.291 -0.727 -0.468
C -0.441 0.134 0.207
N -0.895 1.043 1.189
O -2.284 1.313 1.047
H 1.728 2.017 0.396
H 2.906 0.703 0.431
H 1.753 0.911 1.767
H 1.107 -2.338 -2.223
H -1.359 -2.325 -1.907
H -2.355 -0.674 -0.305
H -0.434 1.938 1.088
H -2.637 1.067 1.905

17
Cc1ncccc1NO conformer 2, 6.84 kJ/mol
C 0.749 0.838 -1.764
C 0.551 0.487 -0.323
N 1.486 0.897 0.535
C 1.333 0.622 1.835
C 0.247 -0.069 2.346
C -0.721 -0.515 1.456
C -0.575 -0.236 0.106
N -1.580 -0.598 -0.826
O -1.059 -1.576 -1.746
H 1.475 1.641 -1.835
H -0.193 1.150 -2.216
H 1.120 -0.022 -2.323
H 2.116 0.982 2.488
H 0.168 -0.265 3.405
H -1.580 -1.076 1.803
H -2.318 -1.093 -0.339
H -1.218 -1.168 -2.600

17
Cc1ncccc1NO conformer 3, 17.62 kJ/mol
C -1.991 0.124 0.848
C -0.664 -0.383 0.378
N -0.502 -1.705 0.303
C 0.683 -2.190 -0.083
C 1.765 -1.393 -0.417
C 1.600 -0.014 -0.362
C 0.377 0.502 0.041
N 0.188 1.897 0.189
O -0.818 2.394 -0.696
H -1.863 1.007 1.470
H -2.494 -0.665 1.400
H -2.613 0.416 0.003
H 0.763 -3.269 -0.115
H 2.704 -1.833 -0.717
H 2.411 0.655 -0.624
H 1.042 2.392 -0.042
H -0.591 2.063 -1.576

### COc1coc(CCCc2cnsc2)c1

| conformer | shape | relative energy (kJ/mol) |
| --- | --- | --- |
| 1 | C1-O2-C3-C4 -1°; O5-C6-C7-C8 -56°; C6-C7-C8-C9 -58°; C7-C8-C9-C10 -61°; C8-C9-C10-C11 -68° | 0.00 |
| 2 | C1-O2-C3-C4 0°; O5-C6-C7-C8 -53°; C6-C7-C8-C9 -57°; C7-C8-C9-C10 -60°; C8-C9-C10-C11 106° | 1.30 |
| 3 | C1-O2-C3-C4 -1°; O5-C6-C7-C8 54°; C6-C7-C8-C9 59°; C7-C8-C9-C10 -79°; C8-C9-C10-C11 -59° | 2.03 |
| 4 | C1-O2-C3-C4 1°; O5-C6-C7-C8 93°; C6-C7-C8-C9 -61°; C7-C8-C9-C10 -67°; C8-C9-C10-C11 -84° | 2.31 |
| 5 | C1-O2-C3-C4 0°; O5-C6-C7-C8 -58°; C6-C7-C8-C9 -60°; C7-C8-C9-C10 178°; C8-C9-C10-C11 -71° | 4.38 |